**Enthalpies of isomers (computed, gas phase, 298.15 K)**

**C9H8N4O (±3 kJ/mol)**

isomer: relative enthalpy (kJ/mol)
O=C(Nc1c[nH]cn1)c1cccnc1: 0.0
CC(=O)Nc1cccc2ncnnc12: 66.9
O=C(Cc1cnc[nH]1)c1cncnc1: 69.5
O=C(Nc1cnn[nH]1)c1ccccc1: 84.2
C=COc1nc(C)c2ncncc2n1: 92.7
CC(=O)Nc1cccc2cnnnc12: 128.0
CCc1nnc2cncc(C=O)c2n1: 166.8

**C10H10F2O2 (±1 kJ/mol)**

FC(F)/C=C/OCOc1ccccc1: 0.0
FC(F)/C=C\OCOc1ccccc1: 3.8

**C6H7ClO (±1.5 kJ/mol)**

CC(=O)[C@H]1C=C(Cl)C1: 0.0
C=CCCC(Cl)=C=O: 33.8

**C9H14ClNO3S (±1 kJ/mol)**

CC[C@H](Cl)c1cc(O[C@H](CO)OC)sn1: 0.0
CC[C@H](Cl)c1cc(O[C@@H](CO)OC)sn1: 3.4

**C16H27N5O2 (±4 kJ/mol)**

C[C@@H](C[C@@H](C)[C@H](C(=O)C(N)=O)[C@H](C)c1nnc[nH]1)[C@H]1CCNC1: 0.0
Cc1nnc(NCCO[C@H]2C[C@H]3C[C@H]4CCOC[C@@H]4C[C@@H]3N2)[nH]1: 60.7
CN(C)[C@H]1CCC[C@@H]2[C@H]1CCCC[C@@H]2NC(=O)Nc1cnon1: 183.5

**C16H14N2 (±3 kJ/mol)**

Nc1ccc(-c2ccc(-c3ccccc3)[nH]2)cc1: 0.0
Cc1ccc(/C=N/Cc2ccc(C#N)cc2)cc1: 78.7
C[C@H](c1ccnnc1)c1cccc2ccccc12: 106.3

**C7H7BrO2 (±1.9 kJ/mol)**

OCc1cc(O)ccc1Br: 0.0
CC(=O)Cc1ccc(Br)o1: 61.0
C#CC[C@H]1C(=O)OC[C@@H]1Br: 124.7
C#CCCOC(=O)/C=C/Br: 193.3
OOc1cccc(CBr)c1: 240.3
COOc1ccc(Br)cc1: 276.1

**C6H12ClNO (±0.8 kJ/mol)**

COCN(C)/C=C/CCl: 0.0
COCN(C)/C=C\CCl: 16.8